# Calculated bond strengths (isolated molecules, 298.15 K, machine-learned potential, ±1.9 kJ/mol)

## CCC1CC1C=NO

bond	radicals formed	bond dissociation enthalpy (kJ/mol)
C-H	CCC1[CH]C1C=NO + [H]	462
C-C	CCC1[CH]C1 + [CH]=NO	449
C-H	CC[C]1CC1C=NO + [H]	445
C-H	CCC1CC1[C]=NO + [H]	436
C-H	[CH2]CC1CC1C=NO + [H]	430
C-C	[CH2]C + ON=CC1[CH]C1	412
C-H	C[CH]C1CC1C=NO + [H]	409
C-H	CCC1C[C]1C=NO + [H]	406
C-C	[CH3] + [CH2]C1CC1C=NO	369
O-H	CCC1CC1C=N[O] + [H]	357
N-O	CCC1CC1C=[N] + [OH]	263

## CCC1CCC(C)N1

bond	radicals formed	bond dissociation enthalpy (kJ/mol)
C-H	[CH2]C1CCC(CC)N1 + [H]	426
C-H	[CH2]CC1CCC(C)N1 + [H]	424
C-H	C[CH]C1CCC(C)N1 + [H]	415
C-H	CCC1[CH]CC(C)N1 + [H]	410
C-H	CCC1C[CH]C(C)N1 + [H]	409
N-H	CCC1CCC(C)[N]1 + [H]	388
C-H	CC[C]1CCC(C)N1 + [H]	379
C-H	CCC1CC[C](C)N1 + [H]	378
C-C	[CH3] + [CH2]C1CCC(C)N1	376
C-C	CCC1CC[CH]N1 + [CH3]	345
C-C	[CH2]C + CC1CC[CH]N1	341

## CCC1CCC(N)CS1

bond	radicals formed	bond dissociation enthalpy (kJ/mol)
C-H	[CH2]CC1CCC(N)CS1 + [H]	424
N-H	CCC1CCC([NH])CS1 + [H]	421
C-H	CCC1C[CH]C(N)CS1 + [H]	417
C-H	C[CH]C1CCC(N)CS1 + [H]	410
C-H	CCC1[CH]CC(N)CS1 + [H]	409
C-H	CCC1CCC(N)[CH]S1 + [H]	393
C-H	CC[C]1CCC(N)CS1 + [H]	389
C-H	CCC1CC[C](N)CS1 + [H]	382
C-C	[CH3] + [CH2]C1CCC(N)CS1	374
C-N	CCC1CC[CH]CS1 + [NH2]	360
C-C	[CH2]C + NC1CC[CH]SC1	346

## CCC1CCCCCC1

bond	radicals formed	bond dissociation enthalpy (kJ/mol)
C-H	[CH2]CC1CCCCCC1 + [H]	422
C-H	C[CH]C1CCCCCC1 + [H]	412
C-H	CCC1CC[CH]CCC1 + [H]	402
C-H	CCC1C[CH]CCCC1 + [H]	401
C-H	CCC1[CH]CCCCC1 + [H]	401
C-H	CC[C]1CCCCCC1 + [H]	393
C-C	[CH3] + [CH2]C1CCCCCC1	372
C-C	[CH2]C + [CH]1CCCCCC1	352

## CCC1CCCCS1

bond	radicals formed	bond dissociation enthalpy (kJ/mol)
C-H	[CH2]CC1CCCCS1 + [H]	424
C-H	CCC1C[CH]CCS1 + [H]	414
C-H	CCC1CC[CH]CS1 + [H]	412
C-H	C[CH]C1CCCCS1 + [H]	410
C-H	CCC1[CH]CCCS1 + [H]	410
C-H	CCC1CCC[CH]S1 + [H]	390
C-H	CC[C]1CCCCS1 + [H]	387
C-C	[CH3] + [CH2]C1CCCCS1	374
C-C	[CH2]C + [CH]1CCCCS1	345

## CCC1CCCNC1

bond	radicals formed	bond dissociation enthalpy (kJ/mol)
C-H	[CH2]CC1CCCNC1 + [H]	422
C-H	CCC1C[CH]CNC1 + [H]	419
C-H	CCC1[CH]CCNC1 + [H]	415
C-H	C[CH]C1CCCNC1 + [H]	413
C-H	CC[C]1CCCNC1 + [H]	412
N-H	CCC1CCC[N]C1 + [H]	397
C-H	CCC1CC[CH]NC1 + [H]	385
C-H	CCC1[CH]NCCC1 + [H]	384
C-C	[CH3] + [CH2]C1CCCNC1	374
C-C	[CH2]C + [CH]1CCCNC1	372

## CCC1CCCOC1

bond	radicals formed	bond dissociation enthalpy (kJ/mol)
C-H	[CH2]CC1CCCOC1 + [H]	422
C-H	CCC1C[CH]COC1 + [H]	419
C-H	CCC1[CH]CCOC1 + [H]	414
C-H	CC[C]1CCCOC1 + [H]	413
C-H	C[CH]C1CCCOC1 + [H]	412
C-H	CCC1CC[CH]OC1 + [H]	402
C-H	CCC1[CH]OCCC1 + [H]	402
C-C	[CH3] + [CH2]C1CCCOC1	373
C-C	[CH2]C + [CH]1CCCOC1	372

## CCC1CCCS1

bond	radicals formed	bond dissociation enthalpy (kJ/mol)
C-H	[CH2]CC1CCCS1 + [H]	426
C-H	CCC1[CH]CCS1 + [H]	413
C-H	CCC1C[CH]CS1 + [H]	412
C-H	C[CH]C1CCCS1 + [H]	409
C-H	CCC1CC[CH]S1 + [H]	382
C-H	CC[C]1CCCS1 + [H]	381
C-C	[CH3] + [CH2]C1CCCS1	373
C-C	[CH2]C + [CH]1CCCS1	339